# Vibrations of O=S(=O)(NC1CCCC1)[C@H]1Cc2nc[nH]c2C[C@H]1Cl, C12H18ClN3O2S (computed, gas phase, harmonic)

Vibrational wavenumbers, cm⁻¹: 26, 33, 36, 47, 72, 101, 122, 134, 160, 193, 219, 227, 263, 276, 290, 318, 338, 358, 378, 445, 457, 497, 514, 528, 583, 587, 610, 635, 647, 662, 688, 736, 756, 776, 826, 826, 859, 895, 899, 915, 943, 959, 962, 968, 985, 1003, 1018, 1025, 1063, 1106, 1117, 1126, 1153, 1156, 1170, 1188, 1209, 1213, 1227, 1235, 1237, 1244, 1263, 1281, 1294, 1303, 1319, 1322, 1329, 1331, 1347, 1348, 1352, 1381, 1395, 1402, 1411, 1471, 1478, 1488, 1490, 1495, 1500, 1502, 1526, 1532, 1654, 3020, 3033, 3035, 3039, 3055, 3060, 3070, 3076, 3086, 3098, 3109, 3112, 3118, 3126, 3139, 3263, 3602, 3673
Zero-point energy: 803 kJ/mol
Entropy at 298.15 K (vibrations below 60 cm^-1 counted as 60): 570.4 J/(mol K)
Rotational constants (GHz): 0.500, 0.218, 0.189